Calculated positions (Å) and forces (kJ/mol/Å, ±0.9), distorted molecules. Atoms in the order of the SMILES, hydrogens last

**C#C[C@@H]1C=C[C@@H](F)C=C1**

Energy above the relaxed shape: 16.8 kJ/mol

C1: at (-2.390, 1.276, -1.788); force (226.7, -277.9, 238.0)
C2: at (-1.755, 0.499, -1.121); force (-2.4, 2.9, -3.8)
C3: at (-0.967, -0.438, -0.309); force (0.5, -0.9, 1.9)
C4: at (-0.753, 0.108, 1.075); force (3.9, -0.3, -1.6)
C5: at (0.452, 0.305, 1.606); force (-2.8, -0.7, -2.9)
C6: at (1.721, 0.024, 0.877); force (-1.6, -2.8, -0.4)
F7: at (2.499, -0.847, 1.659); force (0.7, 0.1, 0.0)
C8: at (1.519, -0.597, -0.462); force (0.3, 0.3, 0.9)
C9: at (0.319, -0.795, -1.000); force (-2.5, 1.2, -1.0)
H10: at (-2.904, 1.906, -2.327); force (-223.8, 274.1, -234.5)
H11: at (-1.562, -1.355, -0.217); force (-0.1, 1.0, -0.5)
H12: at (-1.643, 0.346, 1.640); force (-1.7, 0.7, 1.3)
H13: at (0.552, 0.691, 2.610); force (0.5, 0.7, 2.4)
H14: at (2.318, 0.934, 0.788); force (1.2, 1.5, 0.0)
H15: at (2.414, -0.883, -0.998); force (0.7, 0.2, 0.0)
H16: at (0.227, -1.230, -1.987); force (0.5, -0.4, 0.3)

**C=C[C@H]1CC[C@@H](C(N)=O)C1**

Energy above the relaxed shape: 28.8 kJ/mol

C1: at (-2.814, -1.483, -1.860); force (-2.1, -0.6, -1.6)
C2: at (-1.548, -1.343, -1.473); force (2.5, 2.2, 3.8)
C3: at (-1.094, -0.486, -0.338); force (-1.8, -1.3, -0.9)
C4: at (-0.334, -1.239, 0.755); force (-2.0, -1.9, 0.6)
C5: at (0.301, -0.121, 1.579); force (-1.0, 2.0, 0.1)
C6: at (0.648, 0.991, 0.547); force (-4.5, -10.4, -4.5)
C7: at (2.149, 1.061, 0.357); force (-29.5, 110.5, 63.0)
N8: at (2.717, 2.211, 0.924); force (428.1, -532.3, -334.5)
O9: at (2.776, 0.181, -0.202); force (14.3, 58.7, 30.9)
C10: at (-0.067, 0.575, -0.753); force (-1.5, -1.4, 0.5)
H11: at (-3.616, -0.963, -1.352); force (0.3, 0.1, -0.4)
H12: at (-3.081, -2.119, -2.692); force (-0.7, -0.4, 0.3)
H13: at (-0.764, -1.877, -2.002); force (0.8, -0.6, -0.8)
H14: at (-1.965, 0.003, 0.111); force (0.8, -0.1, -0.9)
H15: at (-0.975, -1.893, 1.344); force (0.6, 0.2, -0.5)
H16: at (0.445, -1.848, 0.291); force (0.5, -0.7, -0.9)
H17: at (-0.422, 0.267, 2.297); force (0.1, 0.0, -0.2)
H18: at (1.176, -0.452, 2.135); force (0.4, -0.2, 0.7)
H19: at (0.279, 1.955, 0.901); force (2.0, -1.7, -0.8)
H20: at (2.241, 2.881, 1.338); force (-245.2, 338.1, 208.5)
H21: at (3.758, 2.225, 0.819); force (-160.6, 39.0, 38.8)
H22: at (-0.517, 1.418, -1.274); force (-0.2, 0.7, -0.3)
H23: at (0.665, 0.112, -1.416); force (-1.3, 0.3, -0.9)